Bond strengths (computed, gas phase, 298.15 K, ±0.5 kcal/mol):

C=CCC(=O)OCCC

bond: radicals formed; bond dissociation enthalpy (kcal/mol)
- C-C: vinyl radical ([CH]=C) + [CH2]C(=O)OCCC; 96.5
- C-C: allyl radical ([CH2]C=C) + CCCO[C]=O; 78.0
- C-O: C=CC[C]=O + CCC[O]; 99.9
- C-O: C=CCC([O])=O + [CH2]CC; 90.0
- C-C: [CH2]OC(=O)CC=C + ethyl radical ([CH2]C); 89.3
- C-C: [CH2]COC(=O)CC=C + methyl radical ([CH3]); 90.8
- C-H: [CH]=CCC(=O)OCCC + hydrogen atom ([H]); 111.2
- C-H: C=[C]CC(=O)OCCC + hydrogen atom ([H]); 109.1
- C-H: C=C[CH]C(=O)OCCC + hydrogen atom ([H]); 81.5
- C-H: C=CCC(=O)O[CH]CC + hydrogen atom ([H]); 98.3
- C-H: C=CCC(=O)OC[CH]C + hydrogen atom ([H]); 99.4
- C-H: [CH2]CCOC(=O)CC=C + hydrogen atom ([H]); 101.8

CS(=O)(=O)c1ccc(F)[nH]1

- C-S: methyl radical ([CH3]) + O=[S](=O)c1ccc(F)[nH]1; 72.4
- C-S: C[S](=O)=O + Fc1cc[c][nH]1; 91.2
- C-F: CS(=O)(=O)c1cc[c][nH]1 + fluorine atom ([F]); 128.8
- C-H: [CH2]S(=O)(=O)c1ccc(F)[nH]1 + hydrogen atom ([H]); 103.4
- C-H: CS(=O)(=O)c1[c]cc(F)[nH]1 + hydrogen atom ([H]); 120.7
- C-H: CS(=O)(=O)c1c[c]c(F)[nH]1 + hydrogen atom ([H]); 121.5
- N-H: CS(=O)(=O)C1=CC=C(F)[N]1 + hydrogen atom ([H]); 89.7